# Calculated enthalpies of homolysis (gas phase, 298.15 K, some bonds left out, machine-learned potential, ±0.02 eV)

## CC(=O)CC(=O)C(C)=O

bond: radicals formed, enthalpy of homolysis (eV)
- C-H: [CH2]C(=O)CC(=O)C(C)=O + [H], 4.190
- C-H: [CH2]C(=O)C(=O)CC(C)=O + [H], 4.141
- C-H: CC(=O)[CH]C(=O)C(C)=O + [H], 4.005
- C-C: [CH3] + CC(=O)C(=O)C[C]=O, 3.736
- C-C: CC(=O)CC(=O)[C]=O + [CH3], 3.661
- C-C: [CH2]C(C)=O + CC(=O)[C]=O, 3.390
- C-C: C[C]=O + [CH2]C(=O)C(C)=O, 3.306
- C-C: CC(=O)C[C]=O + C[C]=O, 3.252

## COC(O)(O)Cc1cccs1

- C-H: COC(O)(O)Cc1cc[c]s1 + [H], 5.094
- C-H: COC(O)(O)Cc1c[c]cs1 + [H], 5.011
- C-H: COC(O)(O)Cc1[c]ccs1 + [H], 5.002
- O-H: COC([O])(O)Cc1cccs1 + [H], 4.820
- C-C: [CH2]C(O)(O)OC + [c]1cccs1, 4.819
- C-O: CO[C](O)Cc1cccs1 + [OH], 4.531
- C-H: [CH2]OC(O)(O)Cc1cccs1 + [H], 4.228
- C-O: C[O] + O[C](O)Cc1cccs1, 4.043
- C-O: [CH3] + [O]C(O)(O)Cc1cccs1, 3.836
- C-C: CO[C](O)O + [CH2]c1cccs1, 3.312

## CCC(S)C(=O)NCc1ccccc1

- C-H: CCC(S)C(=O)NCc1cc[c]cc1 + [H], 4.893
- C-H: CCC(S)C(=O)NCc1c[c]ccc1 + [H], 4.880
- C-H: CCC(S)C(=O)NCc1[c]cccc1 + [H], 4.878
- N-H: CCC(S)C(=O)[N]Cc1ccccc1 + [H], 4.684
- C-H: [CH2]CC(S)C(=O)NCc1ccccc1 + [H], 4.361
- C-N: CCC(S)[C]=O + [NH]Cc1ccccc1, 4.279
- C-H: C[CH]C(S)C(=O)NCc1ccccc1 + [H], 4.279
- C-C: [CH2]NC(=O)C(S)CC + [c]1ccccc1, 4.182
- C-C: [CH3] + [CH2]C(S)C(=O)NCc1ccccc1, 3.889
- C-H: CC[C](S)C(=O)NCc1ccccc1 + [H], 3.836
- S-H: CCC([S])C(=O)NCc1ccccc1 + [H], 3.770
- C-N: CCC(S)C([NH])=O + [CH2]c1ccccc1, 3.661
- C-C: CC[CH]S + O=[C]NCc1ccccc1, 3.573
- C-H: CCC(S)C(=O)N[CH]c1ccccc1 + [H], 3.564
- C-C: [CH2]C + O=C([CH]S)NCc1ccccc1, 3.250
- C-S: CC[CH]C(=O)NCc1ccccc1 + [SH], 3.008

## C1CCC23CCNC2CCOC3SC1

- C-H: [CH]1COC2SCCCCC23CCNC13 + [H], 4.361
- C-H: [CH]1CC2NCCC23CCCCSC3O1 + [H], 4.339
- C-H: [CH]1CNC2CCOC3SCCCCC123 + [H], 4.248
- C-H: [CH]1CCCSC2OCCC3NCCC132 + [H], 4.218
- C-H: [CH]1CCC23CCNC2CCOC3SC1 + [H], 4.191
- C-H: [CH]1CCSC2OCCC3NCCC32C1 + [H], 4.165
- C-H: [CH]1CCCC23CCNC2CCOC3S1 + [H], 4.085
- C-H: C1CCC23CCNC2CCO[C]3SC1 + [H], 3.991
- N-H: C1CCC23CC[N]C2CCOC3SC1 + [H], 3.988
- C-H: C1CCC23CCN[C]2CCOC3SC1 + [H], 3.925
- C-H: [CH]1CC23CCCCSC2OCCC3N1 + [H], 3.910

## c1[nH]nc2c1CC2

- C-H: [c]1[nH]nc2c1CC2 + [H], 5.115
- N-H: C1=C2CCC2=N[N]1 + [H], 4.574
- C-H: [CH]1Cc2c[nH]nc21 + [H], 4.118
- C-H: [CH]1Cc2n[nH]cc21 + [H], 4.108

## CSCC(=O)c1cccc(Br)c1

- C-H: CSCC(=O)c1cc[c]c(Br)c1 + [H], 4.951
- C-H: CSCC(=O)c1c[c]cc(Br)c1 + [H], 4.892
- C-H: CSCC(=O)c1[c]c(Br)ccc1 + [H], 4.886
- C-H: CSCC(=O)c1[c]ccc(Br)c1 + [H], 4.865
- C-C: CSC[C]=O + Brc1c[c]ccc1, 4.248
- C-H: [CH2]SCC(=O)c1cccc(Br)c1 + [H], 4.102
- C-H: CS[CH]C(=O)c1cccc(Br)c1 + [H], 3.639
- C-Br: CSCC(=O)c1c[c]ccc1 + [Br], 3.541
- C-C: [CH2]SC + O=[C]c1cccc(Br)c1, 3.335
- C-S: [CH3] + O=C(C[S])c1cccc(Br)c1, 3.267
- C-S: C[S] + [CH2]C(=O)c1cccc(Br)c1, 2.926

## OCSSCC1CO1

- O-H: [O]CSSCC1CO1 + [H], 4.574
- C-H: OCSSCC1[CH]O1 + [H], 4.562
- C-H: OCSSC[C]1CO1 + [H], 4.399
- C-H: OCSS[CH]C1CO1 + [H], 4.059
- C-C: [CH2]SSCO + [CH]1CO1, 4.017
- C-O: [OH] + [CH2]SSCC1CO1, 3.980
- C-H: O[CH]SSCC1CO1 + [H], 3.832
- S-S: OC[S] + [S]CC1CO1, 2.974
- C-S: [CH2]O + [S]SCC1CO1, 2.608
- C-S: OCS[S] + [CH2]C1CO1, 2.584

## C#CC1CCCCC1C(=O)O

- C-H: [C]#CC1CCCCC1C(=O)O + [H], 5.772
- C-C: [C]#C + O=C(O)C1[CH]CCCC1, 5.397
- O-H: C#CC1CCCCC1C([O])=O + [H], 4.741
- C-O: C#CC1CCCCC1[C]=O + [OH], 4.730
- C-H: C#CC1CCC[CH]C1C(=O)O + [H], 4.349
- C-H: C#CC1[CH]CCCC1C(=O)O + [H], 4.336
- C-H: C#CC1C[CH]CCC1C(=O)O + [H], 4.309
- C-H: C#CC1CC[CH]CC1C(=O)O + [H], 4.301
- C-C: C#CC1[CH]CCCC1 + O=[C]O, 3.996
- C-H: C#CC1CCCC[C]1C(=O)O + [H], 3.987
- C-H: C#C[C]1CCCCC1C(=O)O + [H], 3.835